## Conformers of C[C@@H](C[C@@H]1CO1)OC(=O)Cc1ccncc1 (computed, isolated molecules, atoms numbered as in the SMILES, hydrogens last, ±0.4 kJ/mol)

conformer	shape	relative energy (kJ/mol)
1	C1-C2-C3-C4 -176°; C2-C3-C4-C5 -98°; C1-C2-O7-C8 90°; C2-O7-C8-O9 -3°; O7-C8-C10-C11 -68°	0.00
2	C1-C2-C3-C4 178°; C2-C3-C4-C5 138°; C1-C2-O7-C8 91°; C2-O7-C8-O9 -9°; O7-C8-C10-C11 -56°	0.16
3	C1-C2-C3-C4 -177°; C2-C3-C4-C5 141°; C1-C2-O7-C8 80°; C2-O7-C8-O9 2°; O7-C8-C10-C11 82°	3.46
4	C1-C2-C3-C4 -178°; C2-C3-C4-C5 140°; C1-C2-O7-C8 78°; C2-O7-C8-O9 3°; O7-C8-C10-C11 81°	3.59
5	C1-C2-C3-C4 -68°; C2-C3-C4-C5 150°; C1-C2-O7-C8 155°; C2-O7-C8-O9 2°; O7-C8-C10-C11 85°	4.23